Calculated heats of reaction (gas phase, 298.15 K, machine-learned potential, ±2 kJ/mol):

reaction: type, heat of reaction (kJ/mol)
- CS(=O)(=O)CC(N)CN + C → CC(N)CN + CS(C)(=O)=O: exchange of groups with methane, 17.8
- CSC(N)CCC(=O)O + C → CC(=O)O + CCC(N)SC: exchange of groups with methane, 13.3
- CSC(N)CCC(C)=O + ClCl → CSC(N)CC(Cl)C(C)=O + Cl: chlorination of a saturated carbon, -116.3
- CSCC(N)CC(C)=O + NO → CSCC(N)CC(C)=NO + O: oxime formation, -38.5
- CSCC(N)CO → CSCC(N)C=O + [H][H]: loss of hydrogen from the alcohol, 83.2
- CSCC(N)O + ClCl → NC(O)CSCCl + Cl: chlorination of a saturated carbon, -112.0
- C[Si](C)(C)CCN + C → CC[Si](C)(C)C + CN: exchange of groups with methane, 22.1
- N#CC(N)CBr + C → CCBr + N#CCN: exchange of groups with methane, 13.8